Bond lengths and angles, computed (gas phase, atoms numbered as in the SMILES, hydrogens last)

C=CN[C@H](C=C)C(C)=O:

bond	length (Å)
C1=C2	1.340
C2-N3	1.382
N3-C4	1.431
C4-C5	1.511
C5=C6	1.329
C4-C7	1.530
C7-C8	1.504
C7=O9	1.210
C1-H10	1.078
C1-H11	1.080
C2-H12	1.082
N3-H13	1.008
C4-H14	1.104
C5-H15	1.084
C6-H16	1.081
C6-H17	1.080
C8-H18	1.089
C8-H19	1.090
C8-H20	1.085

angle	value (degrees)
C1-C2-N3	126.6
C2-N3-C4	120.1
N3-C4-C5	114.0
N3-C4-C7	108.9
C5-C4-C7	110.4
C4-C5-C6	123.8
C4-C7-C8	117.2
C4-C7-O9	120.7
C8-C7-O9	122.1

C=CN[C@H](C=C)C(C)C:

bond	length (Å)
C1=C2	1.339
C2-N3	1.383
N3-C4	1.443
C4-C5	1.509
C5=C6	1.330
C4-C7	1.541
C7-C8	1.523
C7-C9	1.525
C1-H10	1.078
C1-H11	1.079
C2-H12	1.083
N3-H13	1.005
C4-H14	1.095
C5-H15	1.086
C6-H16	1.081
C6-H17	1.080
C7-H18	1.094
C8-H19	1.089
C8-H20	1.090
C8-H21	1.090
C9-H22	1.092
C9-H23	1.090
C9-H24	1.089

angle	value (degrees)
C1-C2-N3	127.5
C2-N3-C4	121.8
N3-C4-C5	114.8
N3-C4-C7	110.5
C5-C4-C7	110.7
C4-C5-C6	125.7
C4-C7-C8	111.1
C4-C7-C9	112.3
C8-C7-C9	111.0

C=CN[C@H](C=C)[C@@H]1CO1:

bond	length (Å)
C1=C2	1.338
C2-N3	1.390
N3-C4	1.443
C4-C5	1.507
C5=C6	1.330
C4-C7	1.518
C7-C8	1.457
C8-O9	1.441
O9-C7	1.427
C1-H10	1.078
C1-H11	1.079
C2-H12	1.082
N3-H13	1.010
C4-H14	1.100
C5-H15	1.085
C6-H16	1.080
C6-H17	1.081
C7-H18	1.084
C8-H19	1.081
C8-H20	1.082

angle	value (degrees)
C1-C2-N3	127.2
C2-N3-C4	119.2
N3-C4-C5	114.0
N3-C4-C7	109.3
C5-C4-C7	107.6
C4-C5-C6	124.7
C4-C7-C8	121.7
C4-C7-O9	117.0
C8-C7-O9	60.0
C7-C8-O9	59.0
C8-O9-C7	61.0

C=CN[C@H](C=C)CC:

bond	length (Å)
C1=C2	1.339
C2-N3	1.380
N3-C4	1.442
C4-C5	1.509
C5=C6	1.330
C4-C7	1.530
C7-C8	1.521
C1-H9	1.078
C1-H10	1.079
C2-H11	1.083
N3-H12	1.005
C4-H13	1.096
C5-H14	1.085
C6-H15	1.081
C6-H16	1.080
C7-H17	1.091
C7-H18	1.094
C8-H19	1.089
C8-H20	1.088
C8-H21	1.090

angle	value (degrees)
C1-C2-N3	127.3
C2-N3-C4	122.5
N3-C4-C5	114.9
N3-C4-C7	109.4
C5-C4-C7	110.1
C4-C5-C6	125.6
C4-C7-C8	113.2

C=CN[C@H](C=C)CC(C)=O:

bond	length (Å)
C1=C2	1.339
C2-N3	1.385
N3-C4	1.452
C4-C5	1.507
C5=C6	1.331
C4-C7	1.527
C7-C8	1.513
C8-C9	1.505
C8=O10	1.214
C1-H11	1.079
C1-H12	1.078
C2-H13	1.083
N3-H14	1.008
C4-H15	1.092
C5-H16	1.084
C6-H17	1.080
C6-H18	1.083
C7-H19	1.094
C7-H20	1.092
C9-H21	1.085
C9-H22	1.090
C9-H23	1.091

angle	value (degrees)
C1-C2-N3	127.8
C2-N3-C4	120.1
N3-C4-C5	113.2
N3-C4-C7	109.5
C5-C4-C7	111.8
C4-C5-C6	123.6
C4-C7-C8	115.6
C7-C8-C9	116.0
C7-C8-O10	122.5
C9-C8-O10	121.5

C=CN[C@H](C=C)Cc1ccccc1:

bond	length (Å)
C1=C2	1.339
C2-N3	1.389
N3-C4	1.450
C4-C5	1.503
C5=C6	1.331
C4-C7	1.537
C7-C8	1.504
C8:C9	1.397
C9:C10	1.388
C10:C11	1.393
C11:C12	1.389
C12:C13	1.393
C13:C8	1.394
C1-H14	1.078
C1-H15	1.078
C2-H16	1.083
N3-H17	1.008
C4-H18	1.100
C5-H19	1.085
C6-H20	1.080
C6-H21	1.083
C7-H22	1.092
C7-H23	1.090
C9-H24	1.083
C10-H25	1.081
C11-H26	1.081
C12-H27	1.081
C13-H28	1.083

angle	value (degrees)
C1-C2-N3	127.3
C2-N3-C4	119.6
N3-C4-C5	111.2
N3-C4-C7	108.9
C5-C4-C7	109.2
C4-C5-C6	124.0
C4-C7-C8	112.7
C7-C8-C9	120.3
C7-C8-C13	121.1
C9-C8-C13	118.5
C8-C9-C10	120.8
C9-C10-C11	120.1
C10-C11-C12	119.6
C11-C12-C13	120.0